**Enthalpies of homolysis, computed (isolated molecules, 298.15 K, some bonds left out, ±0.5 kcal/mol)**

NCc1cccc(C(N)=O)c1:

bond  radicals formed                enthalpy of homolysis (kcal/mol)
C-N   [NH2] + [CH2]c1cccc(C(N)=O)c1  73.8
C-H   N[CH]c1cccc(C(N)=O)c1 + [H]    80.7
C-C   [CH2]N + NC(=O)c1c[c]ccc1      95.9
C-N   NCc1cccc([C]=O)c1 + [NH2]      98.1
N-H   [NH]Cc1cccc(C(N)=O)c1 + [H]    100.0
C-C   NCc1c[c]ccc1 + N[C]=O          100.9
N-H   [NH]C(=O)c1cccc(CN)c1 + [H]    110.6
C-H   NCc1cc[c]c(C(N)=O)c1 + [H]     111.2
C-H   NCc1[c]c(C(N)=O)ccc1 + [H]     111.2
C-H   NCc1c[c]cc(C(N)=O)c1 + [H]     112.7
C-H   NCc1[c]ccc(C(N)=O)c1 + [H]     112.7

COC(=O)c1cnc(N)cn1:

bond  radicals formed               enthalpy of homolysis (kcal/mol)
C-O   [CH3] + Nc1cnc(C([O])=O)cn1   87.5
N-H   COC(=O)c1cnc([NH])cn1 + [H]   96.3
C-H   [CH2]OC(=O)c1cnc(N)cn1 + [H]  99.0
C-O   C[O] + Nc1cnc([C]=O)cn1       99.9
C-C   CO[C]=O + Nc1cn[c]cn1         103.0
C-H   COC(=O)c1cnc(N)[c]n1 + [H]    105.5
C-N   COC(=O)c1cn[c]cn1 + [NH2]     107.0
C-H   COC(=O)c1[c]nc(N)cn1 + [H]    109.2

C[Si](C)(C)NC(=S)Nc1ccc(N)cc1:

bond  radicals formed                          enthalpy of homolysis (kcal/mol)
C-N   C[Si](C)(C)N[C]=S + [NH]c1ccc(N)cc1      76.5
N-H   C[Si](C)(C)NC(=S)[N]c1ccc(N)cc1 + [H]    87.7
N-H   C[Si](C)(C)NC(=S)Nc1ccc([NH])cc1 + [H]   90.4
C-Si  [CH3] + C[Si](C)NC(=S)Nc1ccc(N)cc1       93.4
C-N   C[Si](C)(C)NC([NH])=S + Nc1cc[c]cc1      95.8
N-H   C[Si](C)(C)[N]C(=S)Nc1ccc(N)cc1 + [H]    97.0
C-H   [CH2][Si](C)(C)NC(=S)Nc1ccc(N)cc1 + [H]  101.1
C-N   C[Si](C)(C)[NH] + Nc1ccc(N[C]=S)cc1      101.2
C-N   C[Si](C)(C)NC(=S)Nc1cc[c]cc1 + [NH2]     105.0
N-Si  C[Si](C)C + [NH]C(=S)Nc1ccc(N)cc1        105.4
C-H   C[Si](C)(C)NC(=S)Nc1[c]cc(N)cc1 + [H]    112.2
C-H   C[Si](C)(C)NC(=S)Nc1c[c]c(N)cc1 + [H]    113.3

COCC(O)(O)P(C)C:

bond  radicals formed            enthalpy of homolysis (kcal/mol)
C-P   COC[C](O)O + C[P]C         66.3
C-P   COCC(O)(O)[P]C + [CH3]     75.0
C-C   [CH2]OC + CP(C)[C](O)O     80.8
C-O   [CH3] + CP(C)C(O)(O)C[O]   83.8
C-O   C[O] + [CH2]C(O)(O)P(C)C   84.7
C-O   COC[C](O)P(C)C + [OH]      92.9
C-H   CO[CH]C(O)(O)P(C)C + [H]   95.1
C-H   [CH2]OCC(O)(O)P(C)C + [H]  97.1
C-H   [CH2]P(C)C(O)(O)COC + [H]  97.3

CS(=O)(=O)C1CC(=O)N(Br)C1:

bond  radicals formed                      enthalpy of homolysis (kcal/mol)
Br-N  CS(=O)(=O)C1C[N]C(=O)C1 + [Br]       54.2
C-S   C[S](=O)=O + O=C1C[CH]CN1Br          69.3
C-S   [CH3] + O=C1CC([S](=O)=O)CN1Br       72.8
C-H   CS(=O)(=O)C1[CH]N(Br)C(=O)C1 + [H]   92.7
C-H   CS(=O)(=O)C1[CH]C(=O)N(Br)C1 + [H]   94.7
C-H   CS(=O)(=O)[C]1CC(=O)N(Br)C1 + [H]    98.8
C-H   [CH2]S(=O)(=O)C1CC(=O)N(Br)C1 + [H]  104.8

CSCC(C)CCl:

bond  radicals formed       enthalpy of homolysis (kcal/mol)
C-S   [CH3] + CC(C[S])CCl   72.8
C-S   C[S] + [CH2]C(C)CCl   73.2
C-C   [CH2]SC + C[CH]CCl    79.4
C-Cl  [CH2]C(C)CSC + [Cl]   85.5
C-C   C[CH]CSC + [CH2]Cl    86.3
C-C   CSC[CH]CCl + [CH3]    87.1
C-H   CS[CH]C(C)CCl + [H]   92.4
C-H   [CH2]SCC(C)CCl + [H]  93.1
C-H   CSC[C](C)CCl + [H]    94.7
C-H   CSCC(C)[CH]Cl + [H]   97.6
C-H   [CH2]C(CCl)CSC + [H]  102.1

N#Cc1ccc(O)cn1:

bond  radicals formed         enthalpy of homolysis (kcal/mol)
O-H   N#Cc1ccc([O])cn1 + [H]  90.0
C-H   N#Cc1ccc(O)[c]n1 + [H]  107.0
C-O   N#Cc1cc[c]cn1 + [OH]    112.6
C-H   N#Cc1c[c]c(O)cn1 + [H]  114.0
C-H   N#Cc1[c]cc(O)cn1 + [H]  114.3
C-C   [C]#N + Oc1cc[c]nc1     127.7

Cc1nccc(S(C)(=O)=O)n1:

bond  radicals formed                  enthalpy of homolysis (kcal/mol)
C-S   Cc1nccc([S](=O)=O)n1 + [CH3]     73.3
C-S   Cc1n[c]ccn1 + C[S](=O)=O         74.0
C-H   [CH2]c1nccc(S(C)(=O)=O)n1 + [H]  92.6
C-C   [CH3] + CS(=O)(=O)c1ccn[c]n1     104.1
C-H   [CH2]S(=O)(=O)c1ccnc(C)n1 + [H]  104.8
C-H   Cc1n[c]cc(S(C)(=O)=O)n1 + [H]    106.8
C-H   Cc1nc[c]c(S(C)(=O)=O)n1 + [H]    117.3